# Electron affinities of radicals, calculated (gas phase, 298.15 K, ±2 kJ/mol)

radical                     anion                        electron affinity (kJ/mol)
COC1CCC[N]C1                COC1CCC[N-]C1                89.5
C[C](C#N)CCOC(C)=O          CC(=O)OCC[C-](C)C#N          137.6
CC(=O)N1CCC[N]C1            CC(=O)N1CCC[N-]C1            144.3
[CH2]C(=O)N1CCCNC1          [CH2-]C(=O)N1CCCNC1          162.7
[O]Nc1nccnn1                [O-]Nc1nccnn1                171.1
[CH2]C(=O)OC(CSC)c1ccccc1   [CH2-]C(=O)OC(CSC)c1ccccc1   202.9
[CH2]C(=O)OCCC(C)C#N        [CH2-]C(=O)OCCC(C)C#N        204.4
[CH2]C(=O)Oc1nccc(C2CC2)n1  [CH2-]C(=O)Oc1nccc(C2CC2)n1  216.7
O[N]c1nccnn1                O[N-]c1nccnn1                230.7
Cc1nc(C([NH])=O)cs1         Cc1nc(C([NH-])=O)cs1         286.3